A distorted molecule, calculated positions (Å) and forces (eV/Å, ±0.009). Atoms in the order of the SMILES, hydrogens last

**Fc1ccc(/C=C/Cc2ccncc2)cc1**

Energy above the relaxed shape: 1.997 eV

28
positions, forces
F 5.115 2.730 0.667 2.529 1.083 0.524
C 4.000 2.125 0.466 -2.973 -0.155 -1.089
C 3.414 2.306 -0.847 2.918 -0.164 1.916
C 2.308 1.635 -1.112 -3.258 -1.731 -1.300
C 1.614 0.910 -0.062 -0.304 0.711 -1.949
C 0.329 0.297 -0.316 -1.065 -0.675 -0.228
C -0.429 0.395 -1.415 -1.824 -0.791 0.832
C -1.901 -0.269 -1.559 4.824 -0.145 1.139
C -2.281 -1.075 -0.371 2.004 -3.755 -4.703
C -2.957 -0.559 0.590 -3.697 3.424 5.224
C -3.378 -1.327 1.679 0.365 -0.999 1.323
N -3.065 -2.626 1.763 -1.228 -0.144 1.605
C -2.457 -3.269 0.782 -0.198 7.422 -2.730
C -2.057 -2.502 -0.352 0.857 -0.078 0.077
C 2.094 0.867 1.199 3.616 1.970 -0.473
C 3.360 1.486 1.500 0.252 -0.405 0.274
H 4.042 2.770 -1.583 -0.092 0.350 -0.233
H 1.879 1.603 -2.174 0.669 0.136 1.792
H -0.086 -0.311 0.488 0.210 0.144 0.046
H -0.117 0.992 -2.238 0.084 0.323 -0.645
H -1.764 -0.830 -2.429 -0.085 -1.495 -1.265
H -2.503 0.495 -1.863 -2.131 2.092 -0.084
H -3.249 0.503 0.665 0.395 -0.512 -0.486
H -3.886 -0.920 2.617 0.659 -0.344 -1.699
H -2.245 -4.214 0.838 0.948 -5.255 0.603
H -1.443 -2.960 -1.172 -0.832 0.425 0.799
H 1.599 0.429 1.968 -1.579 -1.426 1.958
H 3.909 1.436 2.488 -1.066 -0.009 -1.228